# Computed geometry (isolated molecules, Å, at the energy minimum)

34
C12H18O2S2
S 0.6822 -2.1627 2.1518
O -1.6847 -1.0784 2.2704
H -1.0493 -1.9537 0.5070
H -2.1190 0.1236 -3.5253
C -0.3170 0.0847 0.7413
C 2.2195 -1.9515 -1.1223
C 0.9567 0.0136 -0.1128
H 0.9565 2.6558 1.1469
H -0.8601 3.2245 -1.2481
C -1.9607 0.2889 -2.4887
C 1.5099 -3.1142 0.8422
H 3.0940 -1.3726 -1.4140
H -0.0759 0.6769 1.6277
C -1.7478 0.4846 -1.3176
H -1.8859 -1.9257 2.6769
H 1.3749 3.7413 -0.1615
H 2.1199 -2.7947 -1.8138
H -1.6390 2.3028 1.5527
H 0.0813 -1.7149 -1.1072
O 2.5367 -2.4368 0.1779
C -1.7036 2.2309 0.4638
H 1.7607 -0.2075 0.5887
C -0.7070 3.1913 -0.1681
C 0.9687 -1.0900 -1.1871
C -1.5761 0.7366 0.1148
S 1.4123 1.5631 -0.9570
H -0.9237 4.1911 0.2181
C -0.6823 -1.2942 1.2987
C 0.7614 2.8781 0.0968
H 0.7577 -3.5077 0.1541
H 1.9620 -3.9444 1.3814
H -2.7096 2.5507 0.1868
H 0.9133 -0.6532 -2.1849
H -2.4260 0.2636 0.6104

Structure: C#C[C@@H]1CCCS[C@@H]2CCOCS[C@@H](O)[C@H]12